# Conformers, calculated (gas phase, atoms numbered as in the SMILES, hydrogens last, ±0.004 eV)

## COC(=O)O[C@@](C[C@H](C)O)(OC(F)(F)F)[C@@]1(NCSC)CCO1

| conformer | shape | relative energy (eV) |
| --- | --- | --- |
| 1 | C1-O2-C3-O4 2°; O2-C3-O5-C6 -167°; C3-O5-C6-C7 37°; O5-C6-C7-C8 53°; C6-C7-C8-C9 -155°; hydrogen bond N17-H···O4 2.07 Å | 0.000 |
| 2 | C1-O2-C3-O4 11°; O2-C3-O5-C6 55°; C3-O5-C6-C7 -178°; O5-C6-C7-C8 177°; C6-C7-C8-C9 -159° | 0.054 |
| 3 | C1-O2-C3-O4 -1°; O2-C3-O5-C6 179°; C3-O5-C6-C7 55°; O5-C6-C7-C8 172°; C6-C7-C8-C9 90°; hydrogen bond O10-H···O11 2.22 Å; hydrogen bond N17-H···O10 2.00 Å | 0.057 |
| 4 | C1-O2-C3-O4 1°; O2-C3-O5-C6 -176°; C3-O5-C6-C7 62°; O5-C6-C7-C8 153°; C6-C7-C8-C9 -174°; hydrogen bond O10-H···O23 1.87 Å | 0.130 |

## COC(=O)O[C@@H](c1ccc(C)cc1)c1cnno1

| conformer | shape | relative energy (eV) |
| --- | --- | --- |
| 1 | C1-O2-C3-O4 0°; O2-C3-O5-C6 -176°; C3-O5-C6-C7 83°; O5-C6-C7-C8 -107°; O5-C6-C14-C15 -3° | 0.000 |
| 2 | C1-O2-C3-O4 0°; O2-C3-O5-C6 -175°; C3-O5-C6-C7 81°; O5-C6-C7-C8 -112°; O5-C6-C14-C15 -4° | 0.000 |
| 3 | C1-O2-C3-O4 1°; O2-C3-O5-C6 -175°; C3-O5-C6-C7 81°; O5-C6-C7-C8 41°; O5-C6-C14-C15 -120° | 0.017 |
| 4 | C1-O2-C3-O4 0°; O2-C3-O5-C6 178°; C3-O5-C6-C7 157°; O5-C6-C7-C8 44°; O5-C6-C14-C15 105° | 0.044 |
| 5 | C1-O2-C3-O4 0°; O2-C3-O5-C6 -175°; C3-O5-C6-C7 82°; O5-C6-C7-C8 -115°; O5-C6-C14-C15 128° | 0.055 |